Calculated positions (Å), relaxed molecules. Atoms in the order of the SMILES, hydrogens last

CS(=O)(=O)C[SiH2]CC(=O)O

Double bonds: S2=O3, S2=O4, C8=O9

atom,x (Å),y (Å),z (Å)
C1,-1.52,-1.11,2.36
S2,-0.36,-1.16,1.03
O3,0.83,-0.45,1.47
O4,-0.23,-2.52,0.59
C5,-1.09,-0.22,-0.26
Si6,-0.01,-0.16,-1.82
C7,1.64,0.64,-1.44
C8,1.46,2.02,-0.88
O9,1.45,3.02,-1.55
O10,1.25,2.09,0.45
H11,-1.05,-1.66,3.17
H12,-1.68,-0.07,2.65
H13,-2.44,-1.59,2.05
H14,-1.26,0.79,0.11
H15,-2.05,-0.68,-0.50
H16,0.18,-1.53,-2.33
H17,-0.77,0.65,-2.79
H18,2.19,-0.01,-0.76
H19,2.19,0.73,-2.38
H20,1.26,1.21,0.85

CC(=O)CCC(=O)C=O

Double bonds: C2=O3, C6=O7, C8=O9

atom,x (Å),y (Å),z (Å)
C1,2.73,-0.07,-0.30
C2,1.27,0.18,-0.55
O3,0.75,-0.04,-1.62
C4,0.47,0.73,0.62
C5,-1.02,0.69,0.34
C6,-1.51,-0.72,0.21
O7,-0.89,-1.70,0.55
C8,-2.91,-0.93,-0.36
O9,-3.65,-0.01,-0.61
H10,3.24,-0.28,-1.23
H11,3.19,0.78,0.20
H12,2.83,-0.93,0.37
H13,0.81,1.75,0.79
H14,0.72,0.15,1.51
H15,-1.58,1.16,1.15
H16,-1.27,1.23,-0.57
H17,-3.19,-1.98,-0.50

C#C/C=C\C(=C)[S@](C)=O

Double bonds: C3=C4, C5=C6, S7=O9
Triple bond: C1#C2

atom,x (Å),y (Å),z (Å)
C1,-0.97,-2.68,1.07
C2,-1.17,-1.50,1.19
C3,-1.45,-0.12,1.40
C4,-1.08,0.92,0.63
C5,-0.30,0.94,-0.60
C6,-0.20,2.05,-1.35
S7,0.53,-0.51,-1.28
C8,1.81,-0.57,-0.02
O9,1.20,-0.07,-2.52
H10,-0.79,-3.72,0.94
H11,-2.04,0.10,2.28
H12,-1.41,1.90,0.95
H13,-0.68,2.97,-1.04
H14,0.36,2.03,-2.27
H15,2.38,0.36,-0.09
H16,2.44,-1.42,-0.26
H17,1.37,-0.69,0.97

C=C[C@H](OC(=O)C[Si](C)(C)C)SC

Double bonds: C1=C2, C5=O6

atom,x (Å),y (Å),z (Å)
C1,-1.30,-3.79,0.10
C2,-0.16,-3.62,-0.57
C3,0.67,-2.38,-0.56
O4,0.09,-1.43,0.33
C5,0.97,-0.62,0.98
O6,2.17,-0.74,0.88
C7,0.27,0.43,1.76
Si8,0.22,2.07,0.80
C9,1.96,2.66,0.55
C10,-0.63,1.79,-0.84
C11,-0.76,3.27,1.85
S12,0.86,-1.69,-2.23
C13,-0.87,-1.55,-2.71
H14,-1.84,-4.72,0.04
H15,-1.71,-3.00,0.71
H16,0.24,-4.42,-1.18
H17,1.69,-2.59,-0.25
H18,-0.75,0.11,1.99
H19,0.82,0.60,2.68
H20,2.46,2.84,1.50
H21,1.98,3.59,-0.02
H22,2.54,1.92,0.01
H23,-1.64,1.40,-0.70
H24,-0.07,1.07,-1.44
H25,-0.69,2.72,-1.40
H26,-1.77,2.92,2.02
H27,-0.28,3.42,2.82
H28,-0.82,4.24,1.36
H29,-1.42,-0.96,-1.98
H30,-0.88,-1.03,-3.66
H31,-1.33,-2.52,-2.82

N=C(CB(O)O)OCC1CC1

Double bond: N1=C2

atom,x (Å),y (Å),z (Å)
N1,-1.69,-0.82,-0.90
C2,-0.63,-0.13,-1.00
C3,-0.33,0.72,-2.20
B4,-1.38,0.68,-3.40
O5,-1.14,1.41,-4.54
O6,-2.52,-0.03,-3.37
O7,0.36,-0.04,-0.09
C8,0.23,-0.80,1.11
C9,1.42,-0.54,1.96
C10,1.43,0.69,2.83
C11,1.27,-0.67,3.45
H12,-1.76,-1.34,-0.04
H13,-0.21,1.75,-1.85
H14,0.66,0.43,-2.57
H15,-0.32,1.90,-4.50
H16,-2.56,-0.50,-2.51
H17,0.15,-1.86,0.85
H18,-0.68,-0.50,1.64
H19,2.37,-0.84,1.53
H20,2.37,1.20,2.97
H21,0.56,1.32,2.79
H22,0.30,-0.94,3.83
H23,2.10,-1.08,4.00

COCCSSCC1CCC1

atom,x (Å),y (Å),z (Å)
C1,-4.10,-1.98,2.86
O2,-3.52,-1.87,1.59
C3,-2.92,-0.61,1.40
C4,-2.26,-0.60,0.04
S5,-1.41,0.96,-0.30
S6,0.20,0.86,0.94
C7,1.41,-0.06,-0.05
C8,1.91,0.71,-1.25
C9,2.75,1.99,-1.02
C10,3.62,1.57,-2.22
C11,3.10,0.12,-2.04
H12,-4.54,-2.97,2.94
H13,-4.89,-1.23,3.00
H14,-3.35,-1.85,3.65
H15,-3.68,0.19,1.45
H16,-2.17,-0.42,2.18
H17,-3.01,-0.70,-0.75
H18,-1.56,-1.43,-0.05
H19,0.98,-1.02,-0.33
H20,2.23,-0.25,0.65
H21,1.08,0.92,-1.92
H22,3.30,1.92,-0.09
H23,2.23,2.94,-1.07
H24,4.69,1.73,-2.15
H25,3.25,2.00,-3.15
H26,3.76,-0.45,-1.38
H27,2.89,-0.47,-2.93